Reaction thermochemistry, calculated (isolated molecules, 298.15 K, machine-learned potential, ±0.4 kcal/mol):

reaction,ΔH (kcal/mol)
C=CC(=C)CC ⇌ C=CC(=C)C=C + [H][H] (hydrogen),29.7
C=CC(C)C=C ⇌ C=CC(=C)C=C + [H][H] (hydrogen),24.4